**Conformers, computed (isolated molecules, atoms numbered as in the SMILES, hydrogens last, machine-learned potential, ±0.004 eV)**

**O=S(=O)(Nc1cccc2c1O[C@@](F)(Cl)O2)c1cccnc1**

conformer	shape	energy above the lowest (eV)
1	O1-S2-N4-C5 169°; S2-N4-C5-C6 69°; O1-S2-C16-C17 -20°	0.000
2	O1-S2-N4-C5 170°; S2-N4-C5-C6 71°; O1-S2-C16-C17 162°	0.004

**CC(=O)N[C@@H]1NC(=O)[C@@H]1NC(C)=O**

conformer	shape	energy above the lowest (eV)
1	C1-C2-N4-C5 -171°; C2-N4-C5-N6 -59°; C7-C9-N10-C11 -163°; C9-N10-C11-C12 -171°; hydrogen bond N4-H···O13 2.10 Å	0.000
2	C1-C2-N4-C5 -169°; C2-N4-C5-N6 -60°; C7-C9-N10-C11 -162°; C9-N10-C11-C12 -174°; hydrogen bond N4-H···O13 2.08 Å	0.004
3	C1-C2-N4-C5 -175°; C2-N4-C5-N6 50°; C7-C9-N10-C11 156°; C9-N10-C11-C12 -178°; hydrogen bond N10-H···O3 2.15 Å	0.086
4	C1-C2-N4-C5 -179°; C2-N4-C5-N6 52°; C7-C9-N10-C11 150°; C9-N10-C11-C12 -176°; hydrogen bond N10-H···O3 2.13 Å	0.087
5	C1-C2-N4-C5 22°; C2-N4-C5-N6 -162°; C7-C9-N10-C11 -173°; C9-N10-C11-C12 179°	0.119

**CC(=O)N[C@@H]1NC(=O)[C@H]1NC(C)=O**

conformer	shape	energy above the lowest (eV)
1	C1-C2-N4-C5 -168°; C2-N4-C5-N6 -65°; C7-C9-N10-C11 170°; C9-N10-C11-C12 177°	0.000
2	C1-C2-N4-C5 -173°; C2-N4-C5-N6 -63°; C7-C9-N10-C11 170°; C9-N10-C11-C12 175°	0.001
3	C1-C2-N4-C5 -177°; C2-N4-C5-N6 164°; C7-C9-N10-C11 48°; C9-N10-C11-C12 175°	0.130
4	C1-C2-N4-C5 -179°; C2-N4-C5-N6 161°; C7-C9-N10-C11 47°; C9-N10-C11-C12 176°	0.133

**C=C[C@@]12CC[C@]1(CO)C[C@@H](/C=C/C1CCCCCCC1)C2**

conformer	shape	energy above the lowest (eV)
1	C1-C2-C3-C4 12°; C5-C6-C7-O8 45°; C6-C7-O8-H31 63°; C9-C10-C11-C12 -123°; C11-C12-C13-C14 -3°	0.000
2	C1-C2-C3-C4 11°; C5-C6-C7-O8 44°; C6-C7-O8-H31 63°; C9-C10-C11-C12 123°; C11-C12-C13-C14 106°	0.020
3	C1-C2-C3-C4 -172°; C5-C6-C7-O8 46°; C6-C7-O8-H31 75°; C9-C10-C11-C12 -4°; C11-C12-C13-C14 -115°	0.038
4	C1-C2-C3-C4 17°; C5-C6-C7-O8 172°; C6-C7-O8-H31 73°; C9-C10-C11-C12 120°; C11-C12-C13-C14 6°	0.071
5	C1-C2-C3-C4 13°; C5-C6-C7-O8 -71°; C6-C7-O8-H31 61°; C9-C10-C11-C12 126°; C11-C12-C13-C14 8°	0.090

**CO/C(CC(C)=O)=N/CF**

conformer	shape	energy above the lowest (eV)
1	C1-O2-C3-C4 179°; O2-C3-C4-C5 -122°; C3-C4-C5-C6 -164°; C3-N8-C9-F10 28°	0.000
2	C1-O2-C3-C4 -178°; O2-C3-C4-C5 91°; C3-C4-C5-C6 -20°; C3-N8-C9-F10 55°	0.061
3	C1-O2-C3-C4 176°; O2-C3-C4-C5 -96°; C3-C4-C5-C6 169°; C3-N8-C9-F10 60°	0.067
4	C1-O2-C3-C4 -178°; O2-C3-C4-C5 102°; C3-C4-C5-C6 -81°; C3-N8-C9-F10 -155°	0.075
5	C1-O2-C3-C4 -176°; O2-C3-C4-C5 79°; C3-C4-C5-C6 -114°; C3-N8-C9-F10 -66°	0.091

**c1occ2c1SCC[C@@H]1CCO[C@@H]21**

conformer	shape	energy above the lowest (eV)
1	differs in other angles	0.000
2	differs in other angles	0.109